## Bond lengths and angles of C#CCC[C@H](C)C#C (computed, gas phase, atoms numbered as in the SMILES, hydrogens last)

bond	length (Å)
C1#C2	1.205
C2-C3	1.461
C3-C4	1.528
C4-C5	1.531
C5-C6	1.529
C5-C7	1.466
C7#C8	1.206
C1-H9	1.061
C3-H10	1.091
C3-H11	1.092
C4-H12	1.091
C4-H13	1.091
C5-H14	1.094
C6-H15	1.089
C6-H16	1.089
C6-H17	1.088
C8-H18	1.061

angle	value (degrees)
C1-C2-C3	178.4
C2-C3-C4	112.1
C3-C4-C5	112.7
C4-C5-C6	110.8
C4-C5-C7	111.0
C6-C5-C7	110.6
C5-C7-C8	178.5